# Tautomeric equilibria, calculated (isolated molecules, 298.15 K, machine-learned potential, ±0.04 eV)

tautomer A: tautomer B | ΔH (A to B) (eV) | ΔG (A to B) (eV)
- COc1cc(OCC(C)[N+](=O)[O-])c(C)c(N(C)C)c1: COc1cc(OCC(C)=[N+]([O-])O)c(C)c(N(C)C)c1 | 0.533 | 0.500
- COc1cc(Sc2cccc(S(N)(=O)=O)c2)cnc1C(C)C: COC1=CC(Sc2cccc(S(N)(=O)=O)c2)=CNC1=C(C)C | 0.982 | 0.952
- COc1cc([N+](=O)[O-])nc(C#N)c1S: COC1C=C([N+](=O)[O-])N=C(C#N)C1=S | 1.858 | 1.833
- COc1cc2ccccc2cc1OCc1nc2c([nH]1)C(Br)O2: COc1cc2ccccc2cc1OCc1nc2c([nH]1)OC2Br | 0.218 | 0.217
- COc1cc2cccnc2cc1C(C)(C)c1nn[nH]n1: COc1cc2cccnc2cc1C(C)(C)c1nnn[nH]1 | -0.034 | -0.036